Acidities, computed (isolated molecules, 298.15 K, ±1.9 kJ/mol):

COCC=CCOO

ion formed	atom	deprotonation enthalpy (kJ/mol)
COCC=CCO[O-]	O	1531.5

CP(C)C=CCOO

ion formed	atom	deprotonation enthalpy (kJ/mol)
CP(C)C=CCO[O-]	O	1529.0